Computed positions (Å), displacements from the relaxed shape (Å), forces (eV/Å, ±0.009) and work on the way back, half of force times distance (eV), distorted molecules. Atoms in the order of the SMILES, hydrogens last

O=C(/C=C\[C@H](O)c1ccco1)C1CCC1

29
positions, displacements, forces, work
O -0.01 -0.54 -1.67 -0.04 0.00 -0.09 -1.13 2.37 3.59 0.14
C 0.26 0.59 -1.02 -0.17 0.07 0.09 3.86 -5.26 -11.61 1.03
C 0.17 0.93 0.24 0.05 -0.02 -0.03 -1.47 2.65 6.90 0.17
C -0.25 0.06 1.24 0.05 -0.09 -0.01 -1.80 4.20 0.35 0.24
C -0.71 -1.31 1.04 -0.14 0.03 -0.07 7.17 -1.38 3.84 0.66
O -1.61 -1.74 0.23 0.08 -0.14 -0.07 -4.37 -3.92 4.94 0.07
C -0.98 -1.93 2.39 -0.13 0.03 -0.05 2.77 0.95 2.90 0.24
C -1.92 -2.70 2.92 -0.04 -0.01 0.01 2.91 0.68 2.20 0.05
C -1.41 -2.97 4.24 0.15 0.02 -0.04 -5.27 -4.49 6.37 0.57
C -0.22 -2.39 4.61 0.14 0.01 0.09 -11.31 -2.69 -7.57 1.15
O -0.02 -1.74 3.57 -0.11 0.02 0.17 4.28 5.57 -8.69 0.92
C 1.19 1.33 -2.05 -0.03 -0.16 -0.11 0.52 5.56 8.73 0.93
C 1.42 1.12 -3.42 -0.11 -0.02 -0.01 3.50 -2.73 -2.97 0.15
C 1.13 2.52 -3.72 -0.06 -0.08 0.06 5.24 3.44 -5.75 0.47
C 0.54 2.77 -2.51 0.12 0.04 -0.06 -6.65 -2.19 5.27 0.60
H 0.37 2.05 0.53 0.07 0.05 0.05 -0.18 -2.35 -0.57 0.08
H -0.52 0.64 2.22 -0.06 0.06 -0.01 1.03 -1.64 -1.50 0.07
H 0.47 -1.75 0.72 0.15 0.05 0.04 -2.51 0.53 0.64 0.16
H -1.50 -1.38 -0.53 -0.11 -0.01 0.07 1.19 3.44 -8.02 0.36
H -2.73 -2.89 2.34 0.02 0.10 -0.01 -2.62 -1.31 -0.81 0.09
H -2.17 -3.53 5.14 -0.03 0.02 0.16 2.36 1.28 -2.95 0.26
H 0.38 -2.42 5.29 0.10 -0.07 -0.09 6.40 -0.18 7.67 0.02
H 2.24 1.77 -1.29 0.14 -0.04 0.10 -2.66 -1.65 -2.41 0.27
H 0.72 0.47 -3.88 -0.07 0.03 -0.09 -0.52 -0.87 -0.32 -0.02
H 2.51 0.79 -3.64 -0.02 0.01 -0.01 -1.77 0.12 -0.01 -0.02
H 0.69 2.76 -4.67 0.06 -0.02 0.02 -0.95 0.04 -0.47 0.03
H 2.11 3.20 -3.84 0.03 -0.03 -0.06 -1.46 -1.58 0.51 0.01
H 0.55 3.64 -1.87 0.03 -0.01 0.01 0.39 0.22 -0.31 0.00
H -0.70 2.42 -2.56 -0.07 -0.07 0.01 3.05 1.23 0.07 0.15

Sum of the work: 8.85 eV. Energy above the relaxed shape: 9.23 eV

CC#C[C@](O)(CC(C)(C)C)OC

30
positions, displacements, forces, work
C 2.43 -1.02 -2.92 0.01 0.10 0.04 -0.49 -4.04 -1.61 0.24
C 1.78 -1.03 -1.66 0.00 0.00 0.00 -0.34 0.58 1.02 0.00
C 1.23 -0.92 -0.59 0.00 0.00 0.00 -0.02 -0.04 -0.01 0.00
C 0.57 -0.85 0.74 0.00 0.00 0.00 0.00 -0.07 -0.01 0.00
O 0.81 -2.07 1.42 0.00 0.00 0.00 -0.01 0.00 0.02 0.00
C -0.95 -0.72 0.66 0.00 0.00 0.00 0.00 0.01 -0.05 0.00
C -1.60 0.60 0.23 0.00 0.00 0.00 -0.01 -0.01 0.00 0.00
C -3.06 0.28 -0.07 0.00 0.00 0.00 0.01 -0.04 -0.01 0.00
C -1.57 1.64 1.36 0.00 0.00 0.00 -0.01 -0.01 0.02 0.00
C -0.96 1.20 -1.02 0.00 0.00 0.00 -0.03 0.03 0.01 0.00
O 1.06 0.23 1.48 0.00 0.00 0.00 0.02 0.01 0.01 0.00
C 2.45 0.20 1.74 0.00 0.00 0.00 0.00 -0.02 -0.01 0.00
H 2.32 -2.12 -3.37 0.00 0.00 0.00 0.24 2.14 0.84 0.00
H 1.97 -0.42 -3.66 0.00 0.00 0.00 -0.35 0.91 -0.44 0.00
H 3.48 -0.89 -2.89 0.00 0.00 0.00 0.96 0.52 0.21 0.00
H 1.60 -2.48 1.05 0.00 0.00 0.00 0.00 0.00 0.00 0.00
H -1.27 -1.52 -0.02 0.00 0.00 0.00 0.00 0.01 0.01 0.00
H -1.31 -0.99 1.65 0.00 0.00 0.00 0.00 -0.01 0.02 0.00
H -3.61 1.19 -0.32 0.00 0.00 0.00 -0.01 0.02 0.00 0.00
H -3.14 -0.41 -0.91 0.00 0.00 0.00 0.00 0.01 0.02 0.00
H -3.55 -0.18 0.79 0.00 0.00 0.00 0.00 0.00 0.00 0.00
H -2.13 2.52 1.06 0.00 0.00 0.00 0.00 0.01 0.00 0.00
H -0.55 1.93 1.60 0.00 0.00 0.00 0.01 0.00 0.00 0.00
H -2.03 1.24 2.26 0.00 0.00 0.00 0.00 0.00 -0.02 0.00
H 0.07 1.51 -0.83 0.00 0.00 0.00 0.01 0.00 0.00 0.00
H -1.53 2.08 -1.33 0.00 0.00 0.00 0.02 -0.02 0.01 0.00
H -0.96 0.48 -1.84 0.00 0.00 0.00 0.00 -0.01 -0.01 0.00
H 2.68 1.11 2.29 0.00 0.00 0.00 0.00 0.00 0.00 0.00
H 2.72 -0.67 2.34 0.00 0.00 0.00 -0.01 0.01 0.00 0.00
H 3.02 0.20 0.81 0.00 0.00 0.00 0.00 0.00 0.00 0.00

Sum of the work: 0.24 eV. Energy above the relaxed shape: 0.26 eV